Reaction thermochemistry (calculated, gas phase, 298.15 K, ±1.7 to 4 kJ/mol):

reaction	ΔH (kJ/mol)	ΔG (kJ/mol)
CC(C)C(F)CCc1ccccc1 + C (methane) ⇌ CC(C)C (isobutane) + FCCCc1ccccc1	28.3	20.2
CC(C)C(F)CCc1ccccc1 + O[N+](=O)[O-] (nitric acid) ⇌ CC(C)C(F)CCc1ccccc1[N+](=O)[O-] + O (water)	-120.2	-112.1
CC(C)C(F)CCc1ccccc1 + ClCl (chlorine) ⇌ CC(C)(Cl)C(F)CCc1ccccc1 + Cl (hydrogen chloride)	-133.1	-129.8
CC(C)C(F)CCc1ccccc1 + O[N+](=O)[O-] (nitric acid) ⇌ CC(C)C(F)CCc1ccc([N+](=O)[O-])cc1 + O (water)	-130.1	-123.3
CC(C)C(F)CCc1ccccc1 + ClCl (chlorine) ⇌ CC(C)C(F)CCc1ccc(Cl)cc1 + Cl (hydrogen chloride)	-122.0	-119.3
CC(C)C(F)CCc1ccccc1 + ClCl (chlorine) ⇌ CC(C)C(F)CCc1cccc(Cl)c1 + Cl (hydrogen chloride)	-124.5	-121.4
CC(C)C(F)CCc1ccccc1 + ClCl (chlorine) ⇌ CC(C)C(F)(Cl)CCc1ccccc1 + Cl (hydrogen chloride)	-134.5	-131.3
N#CCC(CC=O)CCCO + [H][H] (hydrogen) ⇌ N#CCC(CCO)CCCO	-66.9	-27.7
N#CCC(CC=O)CCCO ⇌ N#CCC(CC=O)CCC=O + [H][H] (hydrogen)	73.0	38.9
N#CCC(CC=O)CCCO + ClCl (chlorine) ⇌ N#CCC(Cl)(CC=O)CCCO + Cl (hydrogen chloride)	-121.8	-117.0
N#CCC(CC=O)CCCO + ClCl (chlorine) ⇌ N#CCC(CC=O)CCC(O)Cl + Cl (hydrogen chloride)	-144.0	-139.4
N#CCC(CC=O)CCCO ⇌ C=CCC(CC#N)CC=O + O (water)	37.7	-8.4
N#CCC(CC=O)CCCO + O (water) ⇌ NC(=O)CC(CC=O)CCCO	-72.1	-20.9
N#CCC(CC=O)CCCO + O (water) ⇌ N#CCC(CCCO)CC(O)O	-19.0	28.3
N#CCC(CC=O)CCCO + C#N (hydrogen cyanide) ⇌ N#CCC(CCCO)CC(O)C#N	-45.5	2.8
CCc1ccc(C(N)=O)cc1-c1ccccc1 + O[N+](=O)[O-] (nitric acid) ⇌ CCc1ccc(C(N)=O)cc1-c1cccc([N+](=O)[O-])c1 + O (water)	-127.4	-120.0
CCc1ccc(C(N)=O)cc1-c1ccccc1 + ClCl (chlorine) ⇌ NC(=O)c1ccc(CCCl)c(-c2ccccc2)c1 + Cl (hydrogen chloride)	-120.7	-117.5
CCc1ccc(C(N)=O)cc1-c1ccccc1 + O[N+](=O)[O-] (nitric acid) ⇌ CCc1c(-c2ccccc2)cc(C(N)=O)cc1[N+](=O)[O-] + O (water)	-111.4	-103.8
CCc1ccc(C(N)=O)cc1-c1ccccc1 + O (water) ⇌ CCc1ccc(C(=O)O)cc1-c1ccccc1 + N (ammonia)	-0.6	0.0
CCc1ccc(C(N)=O)cc1-c1ccccc1 + ClCl (chlorine) ⇌ CCc1ccc(C(N)=O)cc1-c1ccc(Cl)cc1 + Cl (hydrogen chloride)	-122.5	-119.7
CCc1ccc(C(N)=O)cc1-c1ccccc1 + C (methane) ⇌ CC (ethane) + Cc1ccc(C(N)=O)cc1-c1ccccc1	10.1	6.3
CCc1ccc(C(N)=O)cc1-c1ccccc1 + ClCl (chlorine) ⇌ CC(Cl)c1ccc(C(N)=O)cc1-c1ccccc1 + Cl (hydrogen chloride)	-126.3	-122.4
CCc1ccc(C(N)=O)cc1-c1ccccc1 + ClCl (chlorine) ⇌ CCc1ccc(C(N)=O)cc1-c1ccccc1Cl + Cl (hydrogen chloride)	-123.2	-119.9
C#CCCCCCOC(C)=O + O (water) ⇌ C#CCCCCCO + CC(=O)O (acetic acid)	19.2	12.1
C#CCCCCCOC(C)=O + ClCl (chlorine) ⇌ C#CCCC(Cl)CCOC(C)=O + Cl (hydrogen chloride)	-136.1	-130.4
C#CCCCCCOC(C)=O + [H][H] (hydrogen) ⇌ C=CCCCCCOC(C)=O	-165.0	-128.2
C#CCCCCCOC(C)=O + ClCl (chlorine) ⇌ C#CCCCC(Cl)COC(C)=O + Cl (hydrogen chloride)	-128.6	-124.5
C#CCCCCCOC(C)=O + C (methane) ⇌ C#CCCCCC + COC(C)=O (methyl acetate)	22.7	11.4
C#CCCCCCOC(C)=O + C (methane) ⇌ C#C (acetylene) + CCCCCCOC(C)=O	30.8	29.4
N#Cc1ccc(C(Cl)CCCC(=O)O)cc1 + O[N+](=O)[O-] (nitric acid) ⇌ N#Cc1ccc(C(Cl)CCCC(=O)O)cc1[N+](=O)[O-] + O (water)	-96.8	-89.0
N#Cc1ccc(C(Cl)CCCC(=O)O)cc1 + CN (methylamine) ⇌ CNC(=O)CCCC(Cl)c1ccc(C#N)cc1 + O (water)	-31.5	-26.6
N#Cc1ccc(C(Cl)CCCC(=O)O)cc1 + O (water) ⇌ NC(=O)c1ccc(C(Cl)CCCC(=O)O)cc1	-73.5	-25.6
N#Cc1ccc(C(Cl)CCCC(=O)O)cc1 + C (methane) ⇌ CCCCC(=O)O + N#Cc1ccc(CCl)cc1	27.2	13.0
N#Cc1ccc(C(Cl)CCCC(=O)O)cc1 + ClCl (chlorine) ⇌ N#Cc1ccc(C(Cl)CCCC(=O)O)cc1Cl + Cl (hydrogen chloride)	-113.7	-110.3
N#Cc1ccc(C(Cl)CCCC(=O)O)cc1 + ClCl (chlorine) ⇌ N#Cc1ccc(C(Cl)CCCC(=O)O)c(Cl)c1 + Cl (hydrogen chloride)	-113.4	-110.5
N#Cc1ccc(C(Cl)CCCC(=O)O)cc1 + ClCl (chlorine) ⇌ N#Cc1ccc(C(Cl)C(Cl)CCC(=O)O)cc1 + Cl (hydrogen chloride)	-123.7	-118.8
N#Cc1ccc(C(Cl)CCCC(=O)O)cc1 + CO (methanol) ⇌ COC(=O)CCCC(Cl)c1ccc(C#N)cc1 + O (water)	-21.2	-14.2
O=C(NCO)c1cccc(-c2ccccc2)c1 + C (methane) ⇌ Cc1cccc(-c2ccccc2)c1 + O=CNCO	38.8	24.7
O=C(NCO)c1cccc(-c2ccccc2)c1 + O[N+](=O)[O-] (nitric acid) ⇌ O=C(NCO)c1cccc(-c2ccccc2[N+](=O)[O-])c1 + O (water)	-107.8	-100.9
O=C(NCO)c1cccc(-c2ccccc2)c1 + O (water) ⇌ NCO + O=C(O)c1cccc(-c2ccccc2)c1	22.9	15.3
O=C(NCO)c1cccc(-c2ccccc2)c1 + ClCl (chlorine) ⇌ O=C(NCO)c1ccc(Cl)c(-c2ccccc2)c1 + Cl (hydrogen chloride)	-114.5	-112.5
O=C(NCO)c1cccc(-c2ccccc2)c1 + ClCl (chlorine) ⇌ O=C(NC(O)Cl)c1cccc(-c2ccccc2)c1 + Cl (hydrogen chloride)	-130.4	-126.1
O=C(NCO)c1cccc(-c2ccccc2)c1 ⇌ O=CNC(=O)c1cccc(-c2ccccc2)c1 + [H][H] (hydrogen)	45.3	7.8
O=C(NCO)c1cccc(-c2ccccc2)c1 + ClCl (chlorine) ⇌ O=C(NCO)c1cc(Cl)cc(-c2ccccc2)c1 + Cl (hydrogen chloride)	-121.2	-119.3
O=C(NCO)c1cccc(-c2ccccc2)c1 + O[N+](=O)[O-] (nitric acid) ⇌ O=C(NCO)c1cc(-c2ccccc2)ccc1[N+](=O)[O-] + O (water)	-102.6	-97.2
C#Cc1cnccc1C + O[N+](=O)[O-] (nitric acid) ⇌ C#Cc1c(C)ccnc1[N+](=O)[O-] + O (water)	-104.4	-100.2
C#Cc1cnccc1C + O[N+](=O)[O-] (nitric acid) ⇌ C#Cc1cncc([N+](=O)[O-])c1C + O (water)	-105.8	-99.0
C#Cc1cnccc1C + ClCl (chlorine) ⇌ C#Cc1cnccc1CCl + Cl (hydrogen chloride)	-105.8	-102.9
C#Cc1cnccc1C + ClCl (chlorine) ⇌ C#Cc1cnc(Cl)cc1C + Cl (hydrogen chloride)	-128.7	-126.5
C#Cc1cnccc1C + [H][H] (hydrogen) ⇌ C=Cc1cnccc1C	-165.2	-126.9
C#Cc1cnccc1C + C (methane) ⇌ C#C (acetylene) + Cc1ccncc1C	33.7	34.0
C#Cc1cnccc1C + ClCl (chlorine) ⇌ C#Cc1cncc(Cl)c1C + Cl (hydrogen chloride)	-118.7	-116.2
COc1cccc(NCCc2ccccc2)c1 + ClCl (chlorine) ⇌ COc1cccc(NC(Cl)Cc2ccccc2)c1 + Cl (hydrogen chloride)	-141.5	-138.9
COc1cccc(NCCc2ccccc2)c1 + C (methane) ⇌ CCNc1cccc(OC)c1 + Cc1ccccc1 (toluene)	18.1	0.9
COc1cccc(NCCc2ccccc2)c1 + ClCl (chlorine) ⇌ COc1cc(Cl)cc(NCCc2ccccc2)c1 + Cl (hydrogen chloride)	-124.7	-121.9
COc1cccc(NCCc2ccccc2)c1 + O[N+](=O)[O-] (nitric acid) ⇌ COc1cc(NCCc2ccccc2)ccc1[N+](=O)[O-] + O (water)	-111.1	-104.4
COc1cccc(NCCc2ccccc2)c1 + O[N+](=O)[O-] (nitric acid) ⇌ COc1cccc(NCCc2cccc([N+](=O)[O-])c2)c1 + O (water)	-131.4	-122.7
COc1cccc(NCCc2ccccc2)c1 + C (methane) ⇌ CCc1ccccc1 (ethylbenzene) + CNc1cccc(OC)c1	25.6	10.5
COc1cccc(NCCc2ccccc2)c1 + ClCl (chlorine) ⇌ COc1cccc(NCCc2cccc(Cl)c2)c1 + Cl (hydrogen chloride)	-125.2	-120.8
COc1cccc(NCCc2ccccc2)c1 + ClCl (chlorine) ⇌ COc1cccc(NCC(Cl)c2ccccc2)c1 + Cl (hydrogen chloride)	-125.1	-122.3
CC#CC[SiH3] + ClCl (chlorine) ⇌ [SiH3]CC#CCCl + Cl (hydrogen chloride)	-102.8	-99.9
CC#CC[SiH3] + ClCl (chlorine) ⇌ CC#CC([SiH3])Cl + Cl (hydrogen chloride)	-102.7	-101.1
CC#CC[SiH3] + [H][H] (hydrogen) ⇌ CC=CC[SiH3]	-158.6	-118.6
CC#CC[SiH3] + C (methane) ⇌ CC#CC + C[SiH3]	3.6	3.0
C=CCSCS(C)(=O)=O + ClCl (chlorine) ⇌ C=CC(Cl)SCS(C)(=O)=O + Cl (hydrogen chloride)	-111.6	-108.9
C=CCSCS(C)(=O)=O + [H][H] (hydrogen) ⇌ CCCSCS(C)(=O)=O	-118.3	-82.4
C=CCSCS(C)(=O)=O + C=CC=C (1,3-butadiene) ⇌ CS(=O)(=O)CSCC1CC=CCC1	-160.4	-97.3
C=CCSCS(C)(=O)=O + O (water) ⇌ CC(O)CSCS(C)(=O)=O	-53.2	-1.7
C=CCSCS(C)(=O)=O + BrBr (bromine) ⇌ CS(=O)(=O)CSCC(Br)CBr	-104.9	-55.3
C=CCSCS(C)(=O)=O + Cl (hydrogen chloride) ⇌ CC(Cl)CSCS(C)(=O)=O	-62.0	-16.4
C=CCSCS(C)(=O)=O + Cl (hydrogen chloride) ⇌ CS(=O)(=O)CSCCCCl	-51.0	-6.6
C=CCSCS(C)(=O)=O + ClCl (chlorine) ⇌ C=CCSC(Cl)S(C)(=O)=O + Cl (hydrogen chloride)	-90.6	-88.4
SC1CCN(Br)C1 + ClCl (chlorine) ⇌ SC1CC(Cl)N(Br)C1 + Cl (hydrogen chloride)	-138.7	-134.0
SC1CCN(Br)C1 + ClCl (chlorine) ⇌ SC1CN(Br)CC1Cl + Cl (hydrogen chloride)	-121.7	-117.9